Enthalpies of isomers, calculated (gas phase, 298.15 K)

**C15H18ClN3O4S (±0.3 kcal/mol)**

isomer,ΔH relative to the lowest isomer listed (kcal/mol)
C#C[C@@H]1CCN(C(=O)OC)[C@@](Cl)(/N=C\c2nocc2COC)[C@@H]1S,13.1
C#C[C@@H]1CCN(C(=O)OC)[C@@](Cl)(/N=C/c2nocc2COC)[C@H]1S,2.5
C#C[C@@H]1CCN(C(=O)OC)[C@](Cl)(/N=C/c2nocc2COC)[C@@H]1S,1.3
C#C[C@@H]1CCN(C(=O)OC)[C@](Cl)(/N=C/c2nocc2COC)[C@H]1S,0.0

**C9H7Cl2NO (±0.6 kcal/mol)**

isomer,ΔH relative to the lowest isomer listed (kcal/mol)
O=C1N[C@@H](c2ccc(Cl)cc2)[C@@H]1Cl,3.0
O=C1N[C@@H](Cl)[C@@H]1c1ccc(Cl)cc1,0.0

**C18H23NO2 (±0.3 kcal/mol)**

isomer,ΔH relative to the lowest isomer listed (kcal/mol)
C(#C[C@@H]1NCCC[C@H]1OCc1ccccc1)[C@H]1CCOC1,0.7
C(#C[C@@H]1NCCC[C@H]1OCc1ccccc1)[C@@H]1CCOC1,0.3
C(#C[C@@H]1NCCC[C@@H]1OCc1ccccc1)[C@@H]1CCOC1,0.2
C(#C[C@@H]1NCCC[C@@H]1OCc1ccccc1)[C@H]1CCOC1,0.0

**C7H12N2 (±0.4 kcal/mol)**

isomer,ΔH relative to the lowest isomer listed (kcal/mol)
CC/C(CCC#N)=N\C,3.8
CC[C@@H]1CCN(C#N)C1,2.9
Cc1ccc(N(C)C)[nH]1,2.5
N#C[C@@H]1CCCNCC1,0.0

**C19H35NO (±0.3 kcal/mol)**

isomer,ΔH relative to the lowest isomer listed (kcal/mol)
CCO[C@@H]1CCCC[C@@H]1[C@H](C)[C@@H]1CCCC[C@@H]2NCC[C@H]12,5.2
CCO[C@@H]1CCCC[C@@H]1[C@H](C)[C@@H]1CCCC[C@@H]2NCC[C@@H]12,3.2
CCO[C@@H]1CCCC[C@@H]1[C@H](C)[C@H]1CCCC[C@H]2NCC[C@H]12,1.3
CCO[C@@H]1CCCC[C@@H]1[C@@H](C)[C@@H]1CCCC[C@@H]2NCC[C@@H]12,0.0

**C6H9ClO3 (±0.2 kcal/mol)**

isomer,ΔH relative to the lowest isomer listed (kcal/mol)
O=C(O)[C@@H]1CCC[C@H](Cl)O1,2.2
O=C(O)[C@@H]1CCC[C@@H](Cl)O1,0.0

**C7H12F2O2 (±0.5 kcal/mol)**

isomer,ΔH relative to the lowest isomer listed (kcal/mol)
C=C(C)COCOCC(F)F,12.4
O[C@@H](CC(F)F)[C@@H](O)C1CC1,0.0

**C7H8O3S (±0.2 kcal/mol)**

isomer,ΔH relative to the lowest isomer listed (kcal/mol)
C=C/C=C(/OC(C)=O)C(=O)S,1.8
C=C/C=C(\OC(C)=O)C(=O)S,0.0